Calculated geometry (isolated molecules, Å, at the energy minimum)

47
C20H26O
H -1.9560 1.2029 -0.0193
H 1.9283 -1.5491 0.0020
H -1.0004 -3.5271 1.2759
C -0.5660 4.6577 1.2674
H 0.6881 4.3010 4.3940
H 1.1817 -3.7813 -0.8345
H -1.2814 -3.6818 -1.7575
C 1.8610 0.8214 -2.1358
H 1.2765 1.3168 -2.9174
H -0.7138 -4.9220 0.2563
H 2.7568 -1.1175 -1.8502
C -0.6521 -3.8331 0.2866
C 2.0091 -0.6578 -2.4992
C 0.6892 -1.4289 -2.3889
C -1.9464 -0.9410 0.3120
H 0.5517 -1.4806 1.0700
C -1.2466 0.4345 0.2843
H -0.0039 -1.0707 -3.1580
C -0.4719 2.3222 1.8898
C 0.0376 -1.2185 -1.0209
C -0.7849 3.3183 0.9628
C 0.2774 4.0264 3.4326
H 2.3968 -0.7425 -3.5160
H 0.2989 1.9102 3.8358
H -1.1944 3.0614 -0.0031
H 0.1298 6.0552 2.7387
C -1.5488 -3.2370 -0.7941
C -0.1707 0.2946 -0.8398
H -0.8098 5.4202 0.5413
H 0.8607 -2.4878 -2.5907
C 0.8856 -1.8499 0.0992
C 1.1467 1.0530 -0.7985
H -1.6936 -1.4486 1.2415
H 2.8415 1.3000 -2.1278
O -0.4148 0.0539 2.4991
H -2.5938 -3.4983 -0.6108
H 1.7635 0.7116 0.0367
H -1.9459 -1.3842 -1.7936
C -0.0364 5.0136 2.5015
C 0.0624 2.6908 3.1274
H 0.9899 2.1227 -0.6552
H 1.4165 -3.7758 0.9011
C -0.6877 0.8602 1.6297
H -3.0309 -0.8406 0.2776
C 0.7899 -3.3754 0.1025
H -0.6812 0.6227 -1.7546
C -1.4082 -1.7221 -0.8998
SMILES: O=C(c1ccccc1)[C@@H]1C[C@@H]2CCCC[C@@]23CCCC[C@H]13

47
C20H26O
C -1.7442 4.0940 1.6167
C -1.1451 3.0892 0.8637
C -2.3386 3.8463 -1.0886
C -0.4301 -0.3038 -0.1830
C 0.0456 -2.6528 -0.4673
H -1.6777 -3.8015 0.1543
H -1.5157 4.1866 2.6689
H 4.1696 -3.0726 -0.2673
H 2.1847 -3.5174 0.9706
H 2.3253 -2.6097 -1.8735
H 3.5537 -1.3695 -2.0845
C 1.8226 -0.7180 -0.9435
H 0.7630 -1.9360 2.0722
H 3.1912 -2.5507 2.0089
O -1.2426 1.7224 -2.4889
H -3.6197 5.5397 -0.8073
H -2.7525 -1.6961 -0.0545
C 2.5942 -2.5138 1.0958
C -1.1000 -2.9517 0.5217
H -0.6617 -3.2783 1.4662
C -2.0707 -1.7860 0.7951
C 3.5321 -2.2051 -0.0885
C -2.9288 4.8528 -0.3396
C 1.1324 0.3183 -1.8223
H 0.8165 1.5064 -0.0353
H -0.3448 -2.5571 -1.4837
C -0.8445 1.8824 -1.3497
H -0.4610 2.4051 1.3448
H -3.0932 5.7617 1.6004
H -0.8908 -0.3309 1.9366
H 4.1962 -1.3859 0.2004
C 0.2100 0.9719 -0.7698
H -2.5586 3.7264 -2.1395
H -1.0099 -0.6463 -1.0497
H 1.8319 1.0249 -2.2685
H 2.3986 -0.0862 -0.2541
C -2.6327 4.9776 1.0161
C 0.7173 -1.3324 -0.0537
C -1.4386 2.9577 -0.4944
H 1.7835 -0.5729 1.6674
C 2.8196 -1.7692 -1.3826
C 1.4180 -1.5355 1.2988
H -2.6852 -2.0332 1.6622
H -2.1678 0.3677 0.9480
H 0.5215 -0.1080 -2.6183
C -1.4022 -0.4096 0.9744
H 0.7292 -3.5009 -0.4752
SMILES: O=C(c1ccccc1)[C@@H]1C[C@@H]2CCCC[C@]23CCCC[C@@H]13

47
C20H26O
C 1.0661 0.1734 0.5216
H -2.5780 3.8037 2.0166
H 1.0047 3.0865 0.7584
H -2.6747 2.1476 -1.9361
C -1.6981 1.7515 -2.2275
H -2.5658 0.0974 -3.3188
H 4.4831 -2.7888 -1.5663
H 1.7460 0.6720 -0.1710
H 4.7539 -4.9968 -0.4880
H 2.4298 -1.4861 -1.2156
C 0.2283 -2.2143 0.2994
C -0.5080 3.2761 2.3056
H 2.9434 -5.9070 0.9333
H -1.3946 2.2974 -3.1222
H -0.1887 4.2809 2.5866
H 0.8603 -4.5904 1.2703
H -3.0804 2.1080 0.2573
C -1.0655 1.2718 0.1946
H -1.5840 4.0338 0.6013
C 1.5056 -2.9610 0.0541
H -0.5666 3.0614 -0.9397
C 0.6340 2.5216 1.6184
H -0.2973 0.6758 2.0671
H -2.5309 1.3639 1.7481
C 3.6953 -3.1876 -0.9434
H -0.7521 2.7517 3.2343
C 3.8462 -4.4294 -0.3379
C -1.8292 0.2642 -2.5317
C 0.1115 1.1691 1.1747
C 2.5304 -2.4538 -0.7458
H -2.2486 -1.5812 -1.4695
H 1.6845 -0.3428 1.2565
H 1.4735 2.4058 2.3074
H -1.7466 -0.6671 0.7998
H -3.2463 -0.2212 -1.0012
H -0.8748 -0.1065 -2.9179
C -0.6831 1.9916 -1.1116
H 0.2914 1.6344 -1.4573
C 0.1133 -0.8021 -0.2405
H 0.3981 -0.8367 -1.2938
C 2.8277 -4.9411 0.4624
C -2.2269 -0.5062 -1.2769
O -0.6649 -2.7355 0.9377
C -2.2115 1.9891 0.9078
C -1.7671 3.3571 1.4388
C -1.3073 -0.2185 -0.0945
C 1.6638 -4.2118 0.6551
SMILES: O=C(c1ccccc1)[C@@H]1C[C@H]2CCCC[C@@]23CCCC[C@@H]13

28
C14H11N3
C 0.9624 -1.7200 1.1422
H 4.1301 0.7291 -1.1899
C -1.9189 0.0031 -2.1975
H -1.6994 0.3034 1.6511
H 2.0068 2.7929 1.6480
C 2.6928 -0.4742 -0.1429
H -0.7184 -2.9274 0.4280
H 1.5644 -2.6211 1.1459
C -1.2678 -0.9667 -1.4528
C -1.1823 -0.8597 -0.0636
C -2.4979 1.0962 -1.5485
H -0.8163 -1.8128 -1.9540
C 1.4569 0.7224 1.5028
H -1.9813 -0.0758 -3.2729
C 1.7096 -0.4743 0.8436
H -0.2012 -2.4870 2.6478
C -3.1749 2.1036 -2.3129
H 0.7126 0.7651 2.2838
C -1.7650 0.2313 0.5755
N -0.1427 -1.6403 2.0971
C 3.3637 0.7076 -0.4260
H -2.8772 2.0544 0.3327
C 2.1860 1.8511 1.1454
H 2.9348 -1.3783 -0.6860
C -2.4223 1.2076 -0.1603
N 3.1260 1.8646 0.1982
N -3.7231 2.9153 -2.9312
C -0.4575 -1.9101 0.6963
SMILES: N#Cc1ccc([C@@H]2N[C@@H]2c2ccncc2)cc1

9
C3H5P
P -1.0133 -1.1519 1.0456
H -1.5871 -1.3099 -0.2340
H -1.6366 0.0958 1.2616
C 0.6218 -0.4742 0.4629
C 0.5269 0.5841 -0.5283
H 0.3245 2.2318 -2.0719
C 0.4160 1.4599 -1.3494
H 1.1930 -1.3146 0.0674
H 1.1547 -0.1208 1.3460
SMILES: C#CCP